Calculated bond strengths of CN(C)C1C=C1 (isolated molecules, 298.15 K, ±0.4 kcal/mol)

bond,radicals formed,bond dissociation enthalpy (kcal/mol)
C-N,[CH3] + C[N]C1C=C1,75.1
C-N,C[N]C + [CH]1C=C1,82.7
C-H,[CH2]N(C)C1C=C1 + [H],92.5
C-H,CN(C)[C]1C=C1 + [H],97.1
C-H,CN(C)C1[C]=C1 + [H],101.8